## Geometry, calculated (isolated molecules, Å, at the energy minimum)

21
C11H8ClN
Cl 2.06 -2.61 0.11
C 0.42 -1.88 0.18
H -3.61 -0.80 1.83
H -0.02 -3.04 1.93
N 0.35 4.66 -1.96
C -2.61 -1.15 1.77
C 1.35 0.47 0.22
H 0.56 -1.42 2.27
C 0.40 2.19 -1.16
C -1.47 -1.54 1.72
H 2.08 0.15 0.95
H -1.18 -0.76 -1.68
H -0.20 -2.48 -0.48
C -0.51 1.27 -1.70
C 0.37 3.56 -1.60
H 2.02 2.50 0.21
H -1.22 1.59 -2.44
C -0.47 -0.05 -1.27
C 1.32 1.79 -0.20
C 0.45 -0.46 -0.31
C -0.09 -2.00 1.62
SMILES: C#CC[C@H](Cl)c1ccc(C#N)cc1